Bond dissociation enthalpies, computed (isolated molecules, 298.15 K, ±2 kJ/mol):

**CCc1cccc(C(=O)OC)n1**

bond  radicals formed                 bond dissociation enthalpy (kJ/mol)
C-C   [CH3] + [CH2]c1cccc(C(=O)OC)n1  332.1
C-C   [CH2]C + COC(=O)c1ccc[c]n1      415.5
C-C   CCc1ccc[c]n1 + CO[C]=O          418.3
C-O   CCc1cccc([C]=O)n1 + C[O]        420.0
C-O   CCc1cccc(C([O])=O)n1 + [CH3]    364.6
C-H   [CH2]Cc1cccc(C(=O)OC)n1 + [H]   426.4
C-H   C[CH]c1cccc(C(=O)OC)n1 + [H]    366.7
C-H   CCc1[c]ccc(C(=O)OC)n1 + [H]     472.6
C-H   CCc1c[c]cc(C(=O)OC)n1 + [H]     469.3
C-H   CCc1cc[c]c(C(=O)OC)n1 + [H]     481.5
C-H   [CH2]OC(=O)c1cccc(CC)n1 + [H]   414.4

**O=[N+]([O-])c1nccc(Cc2ccccc2)n1**

bond  radicals formed                           bond dissociation enthalpy (kJ/mol)
C-C   O=[N+]([O-])c1n[c]ccn1 + [CH2]c1ccccc1    378.7
C-C   [CH2]c1ccnc([N+](=O)[O-])n1 + [c]1ccccc1  392.8
C-H   O=[N+]([O-])c1n[c]cc(Cc2ccccc2)n1 + [H]   455.4
C-H   O=[N+]([O-])c1nc[c]c(Cc2ccccc2)n1 + [H]   483.1
C-H   O=[N+]([O-])c1nccc([CH]c2ccccc2)n1 + [H]  352.0
C-H   O=[N+]([O-])c1nccc(Cc2[c]cccc2)n1 + [H]   470.9
C-H   O=[N+]([O-])c1nccc(Cc2c[c]ccc2)n1 + [H]   471.8
C-H   O=[N+]([O-])c1nccc(Cc2cc[c]cc2)n1 + [H]   473.1
C-N   O=[N+][O-] + [c]1nccc(Cc2ccccc2)n1        270.1

**CC(=O)CCC(=O)OC(=O)CC(F)(F)F**

bond  radicals formed                          bond dissociation enthalpy (kJ/mol)
C-C   [CH3] + O=[C]CCC(=O)OC(=O)CC(F)(F)F      365.8
C-C   C[C]=O + [CH2]CC(=O)OC(=O)CC(F)(F)F      363.9
C-C   [CH2]C(C)=O + [CH2]C(=O)OC(=O)CC(F)(F)F  350.5
C-C   [CH2]CC(C)=O + O=[C]OC(=O)CC(F)(F)F      392.5
C-O   CC(=O)CC[C]=O + [O]C(=O)CC(F)(F)F        390.7
C-O   CC(=O)CCC([O])=O + O=[C]CC(F)(F)F        382.4
C-C   CC(=O)CCC(=O)O[C]=O + [CH2]C(F)(F)F      373.9
C-C   [CH2]C(=O)OC(=O)CCC(C)=O + F[C](F)F      385.5
C-F   CC(=O)CCC(=O)OC(=O)C[C](F)F + [F]        529.1
C-H   [CH2]C(=O)CCC(=O)OC(=O)CC(F)(F)F + [H]   403.5
C-H   CC(=O)[CH]CC(=O)OC(=O)CC(F)(F)F + [H]    396.5
C-H   CC(=O)C[CH]C(=O)OC(=O)CC(F)(F)F + [H]    404.8
C-H   CC(=O)CCC(=O)OC(=O)[CH]C(F)(F)F + [H]    415.2

**C#CCNC(=O)c1cccc(O)c1**

bond  radicals formed                  bond dissociation enthalpy (kJ/mol)
C-C   [C]#C + [CH2]NC(=O)c1cccc(O)c1   484.9
C-N   C#C[CH2] + [NH]C(=O)c1cccc(O)c1  340.6
C-N   C#CC[NH] + O=[C]c1cccc(O)c1      404.4
C-C   C#CCN[C]=O + Oc1c[c]ccc1         427.1
C-O   C#CCNC(=O)c1c[c]ccc1 + [OH]      469.3
C-H   [C]#CCNC(=O)c1cccc(O)c1 + [H]    559.4
C-H   C#C[CH]NC(=O)c1cccc(O)c1 + [H]   343.0
N-H   C#CC[N]C(=O)c1cccc(O)c1 + [H]    448.8
C-H   C#CCNC(=O)c1[c]ccc(O)c1 + [H]    468.8
C-H   C#CCNC(=O)c1c[c]cc(O)c1 + [H]    472.7
C-H   C#CCNC(=O)c1cc[c]c(O)c1 + [H]    477.7
O-H   C#CCNC(=O)c1cccc([O])c1 + [H]    371.2
C-H   C#CCNC(=O)c1[c]c(O)ccc1 + [H]    472.0

**COC(CC(C)=O)=NCC=O**

bond  radicals formed               bond dissociation enthalpy (kJ/mol)
C-O   [CH3] + CC(=O)CC([O])=NCC=O   311.4
C-O   C[O] + CC(=O)C[C]=NCC=O       407.1
C-C   CO[C]=NCC=O + [CH2]C(C)=O     372.7
C-C   [CH2]C(=NCC=O)OC + C[C]=O     320.7
C-C   COC(C[C]=O)=NCC=O + [CH3]     362.4
C-N   COC(=[N])CC(C)=O + [CH2]C=O   308.1
C-C   [CH2]N=C(CC(C)=O)OC + [CH]=O  302.2
C-H   [CH2]OC(CC(C)=O)=NCC=O + [H]  413.9
C-H   COC([CH]C(C)=O)=NCC=O + [H]   391.5
C-H   [CH2]C(=O)CC(=NCC=O)OC + [H]  402.0
C-H   COC(CC(C)=O)=N[CH]C=O + [H]   339.0
C-H   COC(CC(C)=O)=NC[C]=O + [H]    373.5

**CC(=Cc1ccccc1)[N+](=O)[O-]**

bond  radicals formed                       bond dissociation enthalpy (kJ/mol)
C-C   [CH3] + O=[N+]([O-])[C]=Cc1ccccc1     448.2
C-C   [CH]=C(C)[N+](=O)[O-] + [c]1ccccc1    492.3
C-H   [CH2]C(=Cc1ccccc1)[N+](=O)[O-] + [H]  363.6
C-H   CC(=[C]c1ccccc1)[N+](=O)[O-] + [H]    437.7
C-H   CC(=Cc1[c]cccc1)[N+](=O)[O-] + [H]    474.0
C-H   CC(=Cc1c[c]ccc1)[N+](=O)[O-] + [H]    472.6
C-H   CC(=Cc1cc[c]cc1)[N+](=O)[O-] + [H]    473.2
C-N   C[C]=Cc1ccccc1 + O=[N+][O-]           288.7

**CC(=O)NCCCCCCc1ccccc1**

bond  radicals formed                   bond dissociation enthalpy (kJ/mol)
C-C   [CH3] + O=[C]NCCCCCCc1ccccc1      365.9
C-N   C[C]=O + [NH]CCCCCCc1ccccc1       409.0
C-N   CC([NH])=O + [CH2]CCCCCc1ccccc1   404.3
C-C   [CH2]NC(C)=O + [CH2]CCCCc1ccccc1  351.8
C-C   [CH2]CNC(C)=O + [CH2]CCCc1ccccc1  378.5
C-C   [CH2]CCNC(C)=O + [CH2]CCc1ccccc1  376.0
C-C   [CH2]CCCNC(C)=O + [CH2]Cc1ccccc1  378.2
C-C   [CH2]CCCCNC(C)=O + [CH2]c1ccccc1  326.7
C-C   [CH2]CCCCCNC(C)=O + [c]1ccccc1    433.6
C-H   [CH2]C(=O)NCCCCCCc1ccccc1 + [H]   412.0
N-H   CC(=O)[N]CCCCCCc1ccccc1 + [H]     450.4
C-H   CC(=O)N[CH]CCCCCc1ccccc1 + [H]    386.3
C-H   CC(=O)NC[CH]CCCCc1ccccc1 + [H]    410.2
C-H   CC(=O)NCC[CH]CCCc1ccccc1 + [H]    408.4
C-H   CC(=O)NCCC[CH]CCc1ccccc1 + [H]    408.7
C-H   CC(=O)NCCCC[CH]Cc1ccccc1 + [H]    408.4
C-H   CC(=O)NCCCCC[CH]c1ccccc1 + [H]    361.8
C-H   CC(=O)NCCCCCCc1[c]cccc1 + [H]     468.5
C-H   CC(=O)NCCCCCCc1c[c]ccc1 + [H]     470.5
C-H   CC(=O)NCCCCCCc1cc[c]cc1 + [H]     472.5